Geometry and vibrations of O=C(c1nccs1)N1CC[C@@H]2CC[C@@H]21, C10H12N2OS, computed (isolated molecules, Å, at the energy minimum)

26
O=C(c1nccs1)N1CC[C@@H]2CC[C@@H]21 C10H12N2OS
O -1.12 -0.04 2.58
C -0.55 0.32 1.55
C 0.50 1.38 1.66
N 1.25 1.89 0.72
C 2.09 2.83 1.24
C 1.97 3.03 2.59
S 0.76 2.01 3.24
N -0.84 -0.20 0.34
C -1.83 -1.28 0.27
C -2.13 -1.41 -1.22
C -0.83 -0.97 -1.88
C 0.40 -1.90 -1.73
C 1.18 -0.73 -1.08
C -0.15 0.04 -0.93
H 2.77 3.35 0.59
H 2.52 3.72 3.21
H -1.40 -2.20 0.69
H -2.69 -1.02 0.88
H -2.42 -2.42 -1.49
H -2.93 -0.73 -1.49
H -0.97 -0.60 -2.90
H 0.21 -2.72 -1.04
H 0.81 -2.31 -2.65
H 1.84 -0.22 -1.78
H 1.72 -0.93 -0.16
H -0.15 1.09 -1.18

Vibrational wavenumbers, cm⁻¹: 26, 67, 85, 117, 135, 194, 212, 244, 303, 345, 373, 436, 488, 559, 618, 631, 665, 691, 736, 749, 762, 776, 781, 845, 874, 901, 905, 908, 925, 965, 979, 997, 1004, 1076, 1081, 1083, 1146, 1155, 1186, 1199, 1214, 1232, 1245, 1253, 1264, 1272, 1304, 1328, 1337, 1357, 1365, 1383, 1433, 1476, 1476, 1494, 1499, 1528, 1538, 1683, 3037, 3057, 3064, 3075, 3105, 3109, 3123, 3125, 3136, 3143, 3229, 3260
Zero-point energy: 5.726 eV
Entropy at 298.15 K (vibrations below 60 cm^-1 counted as 60): 454.6 J/(mol K)
Rotational constants (GHz): 1.393, 0.420, 0.346